Calculated positions (Å) and forces (eV/Å, ±0.009), distorted molecules. Atoms in the order of the SMILES, hydrogens last

## C=CC/C=C/[C@H](O)Cl

Energy above the relaxed shape: 0.991 eV

17
positions, forces
C 2.768 -1.608 -0.095 -0.226 2.865 -1.331
C 1.415 -1.445 -0.115 3.175 -2.014 0.441
C 0.718 -0.573 -1.015 -1.064 1.078 -0.600
C -0.018 0.472 -0.262 -6.794 -4.172 -2.877
C -1.416 0.428 -0.230 2.676 1.584 0.661
C -2.205 1.485 0.553 -0.501 -0.853 -1.532
O -1.423 2.270 1.349 0.572 -0.662 1.379
Cl -3.532 0.566 1.442 0.248 0.087 0.301
H 3.462 -0.891 -0.709 -1.460 -1.529 1.015
H 3.266 -2.182 0.639 0.276 -0.786 0.470
H 0.868 -2.127 0.502 -0.563 -0.051 0.404
H 1.376 -0.108 -1.692 1.308 0.691 -0.679
H 0.040 -1.074 -1.690 -0.507 -0.503 0.146
H 0.393 1.168 0.263 3.027 4.038 2.965
H -1.972 -0.284 -0.798 -0.280 -0.378 -0.202
H -2.858 2.113 -0.113 1.130 -0.303 0.667
H -0.903 1.692 1.982 -1.015 0.908 -1.224

## C=C(Cl)/C=C\CCO

Energy above the relaxed shape: 0.270 eV

17
positions, forces
C -0.504 1.359 1.656 1.150 -2.002 2.234
C -0.588 1.909 0.500 0.070 1.683 -2.933
Cl -1.545 3.383 0.312 0.018 -0.253 -0.029
C 0.123 1.537 -0.742 -0.152 0.440 0.075
C 0.156 0.294 -1.243 0.230 0.739 -0.507
C -0.528 -0.914 -0.703 1.250 -1.046 -0.364
C 0.530 -1.973 -0.188 -0.813 1.330 -2.285
O 1.218 -1.396 0.872 -0.548 0.713 0.325
H 0.192 0.524 1.814 -0.465 0.325 -0.196
H -1.028 1.730 2.492 -0.518 0.341 0.723
H 0.582 2.387 -1.285 -0.264 -0.734 0.349
H 0.701 0.208 -2.192 -0.200 -0.296 0.375
H -1.111 -1.370 -1.533 0.226 0.121 0.704
H -1.146 -0.666 0.142 -0.480 0.089 0.123
H 1.214 -2.184 -1.036 -0.236 -0.062 0.388
H -0.023 -2.861 0.040 -0.124 -0.677 0.540
H 1.850 -2.014 1.183 0.856 -0.713 0.476

## C=C(C)/C=C/C(=C)CN

Energy above the relaxed shape: 1.360 eV

22
positions, forces
C -2.368 -1.828 1.431 -2.895 -1.916 2.086
C -2.060 -0.944 0.496 0.231 -0.144 -0.159
C -3.063 -0.410 -0.512 3.380 2.930 1.799
C -0.669 -0.591 0.442 0.017 2.460 -2.207
C -0.198 0.312 -0.452 0.963 0.736 -2.953
C 1.288 0.665 -0.658 -3.553 0.617 0.340
C 1.634 1.513 -1.601 -0.636 0.619 -1.447
C 2.184 0.226 0.335 3.773 0.431 3.626
N 3.607 0.811 0.233 -0.615 -1.567 0.145
H -1.650 -2.229 2.186 -0.541 0.478 -0.916
H -3.479 -2.194 1.592 2.352 0.743 -0.439
H -3.954 -0.781 -0.229 -3.199 -1.210 0.396
H -3.076 0.732 -0.422 -0.069 -1.534 -0.301
H -2.729 -0.681 -1.464 0.073 -0.351 -1.583
H 0.044 -0.923 1.132 0.504 -0.906 1.144
H -0.813 0.773 -1.356 0.883 -1.097 2.275
H 2.611 1.876 -1.797 0.728 -0.031 0.177
H 0.879 1.845 -2.292 -0.222 0.138 -0.174
H 2.262 -0.820 0.335 0.484 -1.687 -0.444
H 1.839 0.366 1.390 -0.346 0.474 -0.774
H 3.579 1.800 0.393 -0.093 0.354 0.200
H 4.270 0.393 0.925 -1.217 0.465 -0.789

## O=C1C[C@H]1OC(F)(F)F

Energy above the relaxed shape: 2.759 eV

12
positions, forces
O 0.500 -2.243 -0.991 1.790 7.185 0.367
C 0.810 -0.954 -0.790 -6.403 -14.208 3.296
C 1.509 0.093 -0.961 4.878 6.906 0.491
C 0.577 0.096 0.353 -0.261 -1.330 -8.556
O -0.532 0.879 0.217 1.027 0.990 -2.061
C -1.517 0.399 0.861 -6.544 -0.480 0.716
F -1.255 0.253 2.117 0.605 -0.680 1.902
F -2.184 -0.757 0.460 2.233 0.525 -0.169
F -2.552 1.267 0.774 0.643 0.656 -0.052
H 2.567 0.248 -0.815 0.388 -0.871 0.444
H 1.344 0.716 -1.766 -1.194 1.576 -1.586
H 1.021 0.091 1.203 2.839 -0.266 5.209

## NC/C(O)=C/c1ccccc1

Energy above the relaxed shape: 0.269 eV

22
positions, forces
N 2.810 -2.632 -0.434 0.918 -0.396 -1.413
C 2.584 -1.461 0.387 -0.487 1.091 -0.620
C 1.115 -1.038 0.196 2.019 -0.157 0.528
O 0.304 -2.095 0.127 -0.937 -0.262 -0.092
C 0.759 0.246 0.199 -1.115 0.711 -0.215
C -0.597 0.813 0.074 0.598 -0.101 0.049
C -0.706 2.213 -0.007 -1.113 -0.379 0.029
C -1.956 2.833 -0.131 -0.021 -1.351 0.225
C -3.086 1.992 -0.160 -0.971 2.439 -0.379
C -2.961 0.620 -0.100 -1.340 0.781 0.020
C -1.753 0.024 0.032 1.087 -0.036 -0.048
H 3.664 -3.130 -0.167 -0.515 0.287 -0.047
H 2.952 -2.354 -1.435 -0.267 -0.338 1.297
H 3.248 -0.613 0.172 -0.192 -0.102 -0.090
H 2.761 -1.713 1.414 -0.087 -0.342 0.616
H 0.867 -2.862 -0.060 0.160 0.027 -0.040
H 1.515 1.014 0.269 0.380 -0.302 0.043
H 0.177 2.795 0.063 0.699 0.478 -0.029
H -2.063 3.906 -0.164 0.050 0.019 -0.048
H -4.090 2.518 -0.262 1.285 -1.071 0.173
H -3.861 0.048 -0.128 -0.384 -0.476 -0.035
H -1.703 -1.037 0.080 0.234 -0.521 0.074

## C=CC(=C)O

Energy above the relaxed shape: 0.131 eV

11
positions, forces
C 0.988 -0.243 -1.651 2.315 -0.879 1.162
C 0.839 -0.268 -0.296 0.072 0.284 -1.777
C -0.387 0.126 0.350 -0.470 -0.198 1.356
C -0.509 0.127 1.710 -0.832 0.272 -1.734
O -1.401 0.448 -0.511 0.187 0.130 0.304
H 1.997 -0.539 -2.084 -1.539 0.449 0.544
H 0.212 0.021 -2.321 -0.580 0.215 -0.330
H 1.652 -0.527 0.362 0.111 -0.089 -0.041
H 0.288 -0.220 2.313 0.568 -0.093 0.434
H -1.446 0.423 2.162 0.096 -0.042 0.137
H -2.165 0.715 0.009 0.070 -0.048 -0.059